Calculated acidities of CCc1nc(S(C)(=O)=O)cs1 (isolated molecules, 298.15 K, ±0.5 kcal/mol)

ion formed: atom, deprotonation enthalpy (kcal/mol)
[CH2-]S(=O)(=O)c1csc(CC)n1: C, 362.9